Conformers (calculated, isolated molecules, atoms numbered as in the SMILES, hydrogens last, ±0.4 kJ/mol)

N[C@H]1CC[C@H](NC(=O)N[C@@H]2CCC[C@H]2S)CS1:

| conformer | shape | relative energy (kJ/mol) |
| --- | --- | --- |
| 1 | H18-N1-C2-C3 179°; C4-C5-N6-C7 145°; C5-N6-C7-O8 -18°; N6-C7-N9-C10 -167°; C7-N9-C10-C11 -148°; N1 on C2 axial; N6 on C5 axial | 0.0 |
| 2 | H18-N1-C2-C3 179°; C4-C5-N6-C7 166°; C5-N6-C7-O8 -10°; N6-C7-N9-C10 171°; C7-N9-C10-C11 -75°; N1 on C2 equatorial; N6 on C5 equatorial | 2.4 |
| 3 | H18-N1-C2-C3 179°; C4-C5-N6-C7 173°; C5-N6-C7-O8 162°; N6-C7-N9-C10 -169°; C7-N9-C10-C11 -141°; N1 on C2 equatorial; N6 on C5 equatorial | 8.7 |
| 4 | H18-N1-C2-C3 179°; C4-C5-N6-C7 161°; C5-N6-C7-O8 8°; N6-C7-N9-C10 -20°; C7-N9-C10-C11 -66°; N1 on C2 equatorial; N6 on C5 equatorial | 10.8 |
| 5 | H18-N1-C2-C3 179°; C4-C5-N6-C7 -51°; C5-N6-C7-O8 165°; N6-C7-N9-C10 -166°; C7-N9-C10-C11 -74°; N1 on C2 equatorial; N6 on C5 equatorial | 13.0 |

N[C@H]1CC[C@H](NC(=O)N[C@@H]2CCC[C@@H]2S)CS1:

| conformer | shape | relative energy (kJ/mol) |
| --- | --- | --- |
| 1 | H18-N1-C2-C3 -177°; C4-C5-N6-C7 69°; C5-N6-C7-O8 9°; N6-C7-N9-C10 -169°; C7-N9-C10-C11 -174°; N1 on C2 axial; N6 on C5 axial | 0.0 |
| 2 | H18-N1-C2-C3 59°; C4-C5-N6-C7 70°; C5-N6-C7-O8 11°; N6-C7-N9-C10 167°; C7-N9-C10-C11 -94°; N1 on C2 axial; N6 on C5 axial | 2.5 |
| 3 | H18-N1-C2-C3 173°; C4-C5-N6-C7 166°; C5-N6-C7-O8 -8°; N6-C7-N9-C10 169°; C7-N9-C10-C11 -69°; N1 on C2 equatorial; N6 on C5 equatorial | 9.9 |
| 4 | H18-N1-C2-C3 -62°; C4-C5-N6-C7 -59°; C5-N6-C7-O8 -9°; N6-C7-N9-C10 30°; C7-N9-C10-C11 177°; N1 on C2 equatorial; N6 on C5 equatorial | 11.5 |
| 5 | H18-N1-C2-C3 178°; C4-C5-N6-C7 71°; C5-N6-C7-O8 15°; N6-C7-N9-C10 -168°; C7-N9-C10-C11 -78° | 14.3 |

N[C@@H]1CC[C@H](NC[C@]2(CCO)CCCS2)CC1:

| conformer | shape | relative energy (kJ/mol) |
| --- | --- | --- |
| 1 | H18-N1-C2-C3 60°; C4-C5-N6-C7 81°; C5-N6-C7-C8 -176°; N6-C7-C8-C9 79°; C7-C8-C9-C10 -40°; N1 on C2 equatorial; N6 on C5 axial; hydrogen bond O11-H···N6 1.90 Å | 0.0 |
| 2 | H18-N1-C2-C3 60°; C4-C5-N6-C7 75°; C5-N6-C7-C8 174°; N6-C7-C8-C9 50°; C7-C8-C9-C10 55°; N1 on C2 equatorial; N6 on C5 axial | 11.2 |
| 3 | H18-N1-C2-C3 -61°; C4-C5-N6-C7 176°; C5-N6-C7-C8 -176°; N6-C7-C8-C9 180°; C7-C8-C9-C10 -66°; N1 on C2 equatorial; N6 on C5 axial | 13.0 |
| 4 | H18-N1-C2-C3 179°; C4-C5-N6-C7 176°; C5-N6-C7-C8 -179°; N6-C7-C8-C9 -179°; C7-C8-C9-C10 -56°; N1 on C2 equatorial; N6 on C5 axial | 15.2 |
| 5 | H18-N1-C2-C3 57°; C4-C5-N6-C7 74°; C5-N6-C7-C8 177°; N6-C7-C8-C9 64°; C7-C8-C9-C10 -177°; N1 on C2 axial; N6 on C5 equatorial | 17.0 |

N[C@@H]1CC[C@@H](NC[C@]2(CCO)CCCS2)CC1:

| conformer | shape | relative energy (kJ/mol) |
| --- | --- | --- |
| 1 | H18-N1-C2-C3 -178°; C4-C5-N6-C7 -168°; C5-N6-C7-C8 176°; N6-C7-C8-C9 -180°; C7-C8-C9-C10 -65°; N1 on C2 axial; N6 on C5 axial | 0.0 |
| 2 | H18-N1-C2-C3 59°; C4-C5-N6-C7 -179°; C5-N6-C7-C8 166°; N6-C7-C8-C9 55°; C7-C8-C9-C10 56°; N1 on C2 axial; N6 on C5 axial | 0.5 |
| 3 | H18-N1-C2-C3 59°; C4-C5-N6-C7 -180°; C5-N6-C7-C8 165°; N6-C7-C8-C9 56°; C7-C8-C9-C10 167°; N1 on C2 axial; N6 on C5 axial | 7.8 |
| 4 | H18-N1-C2-C3 -68°; C4-C5-N6-C7 59°; C5-N6-C7-C8 173°; N6-C7-C8-C9 49°; C7-C8-C9-C10 50°; hydrogen bond O11-H···N6 1.89 Å | 10.2 |
| 5 | H18-N1-C2-C3 -54°; C4-C5-N6-C7 -65°; C5-N6-C7-C8 -175°; N6-C7-C8-C9 -57°; C7-C8-C9-C10 -54° | 13.6 |

N[C@H]1CC[C@](NCc2c[nH]c3c2CCN[C@H]3N)(C(F)(F)F)C1:

| conformer | shape | relative energy (kJ/mol) |
| --- | --- | --- |
| 1 | H23-N1-C2-C3 62°; C4-C5-N6-C7 -55°; C5-N6-C7-C8 163°; N6-C7-C8-C9 -113°; N15-C16-N17-H41 -55° | 0.0 |
| 2 | H23-N1-C2-C3 -53°; C4-C5-N6-C7 -73°; C5-N6-C7-C8 169°; N6-C7-C8-C9 -23°; N15-C16-N17-H41 -55° | 2.8 |
| 3 | H23-N1-C2-C3 64°; C4-C5-N6-C7 -65°; C5-N6-C7-C8 79°; N6-C7-C8-C9 59°; N15-C16-N17-H41 -70° | 3.9 |
| 4 | H23-N1-C2-C3 65°; C4-C5-N6-C7 59°; C5-N6-C7-C8 162°; N6-C7-C8-C9 -112°; N15-C16-N17-H41 -55° | 5.5 |
| 5 | H23-N1-C2-C3 -179°; C4-C5-N6-C7 -70°; C5-N6-C7-C8 79°; N6-C7-C8-C9 53°; N15-C16-N17-H41 -56° | 9.8 |

N[C@H]1CC[C@](NCc2c[nH]c3c2CCN[C@@H]3N)(C(F)(F)F)C1:

| conformer | shape | relative energy (kJ/mol) |
| --- | --- | --- |
| 1 | H23-N1-C2-C3 -53°; C4-C5-N6-C7 -51°; C5-N6-C7-C8 101°; N6-C7-C8-C9 -116°; N15-C16-N17-H41 55° | 0.0 |
| 2 | H23-N1-C2-C3 -53°; C4-C5-N6-C7 53°; C5-N6-C7-C8 68°; N6-C7-C8-C9 -130°; N15-C16-N17-H41 56° | 3.8 |
| 3 | H23-N1-C2-C3 63°; C4-C5-N6-C7 -72°; C5-N6-C7-C8 -175°; N6-C7-C8-C9 -80°; N15-C16-N17-H41 50° | 5.7 |
| 4 | H23-N1-C2-C3 -55°; C4-C5-N6-C7 -62°; C5-N6-C7-C8 176°; N6-C7-C8-C9 118°; N15-C16-N17-H41 -49° | 6.3 |
| 5 | H23-N1-C2-C3 -54°; C4-C5-N6-C7 -73°; C5-N6-C7-C8 68°; N6-C7-C8-C9 -120°; N15-C16-N17-H41 -49° | 7.3 |